**Isomers of C9H20NOP (computed, gas phase, 298.15 K, ±2 kJ/mol)**

isomer: ΔH relative to the lowest isomer listed (kJ/mol)
- CO/C(CP(C)C)=N/CC(C)C: 98.7
- CP(C)CC(=N)OCC(C)(C)C: 52.9
- CP(C)CNC(=O)CC(C)(C)C: 0.0